Interaction energies of Sc1ccno1 and c1ccccc1, S···C, calculated (gas phase, molecules kept rigid in the shapes that they have in contact, zero with the same shapes far apart, from a machine-learned potential, ±0.4 kJ/mol):

| distance (Å) | energy (kJ/mol) |
| --- | --- |
| 3.47 | -11.9 |
| 3.67 | -18.8 |
| 3.87 | -20.5 |
| 4.07 | -19.5 |
| 4.27 | -17.4 |
| 4.57 | -13.9 |
| 4.87 | -10.6 |
| 5.37 | -6.6 |
| 5.87 | -4.1 |
| 6.87 | -1.6 |
| 7.87 | -0.6 |
| 9.87 | -0.1 |